Bonds broken and formed, computed (gas phase, 298.15 K, bond dissociation enthalpies in kcal/mol, ±0.5 kcal/mol)

COC(O)(CS)NC(C)=O + C (methane) → CNC(C)=O (N-methylacetamide) + COC(O)CS; broken N-C in COC(O)(CS)NC(C)=O 99.6, C-H in C (methane) 104.7; formed N-C in CNC(C)=O (N-methylacetamide) 94.3, C-H in COC(O)CS 96.5; ΔH 204.3 - 190.8 = 13.5 kcal/mol